Conformers, calculated (isolated molecules, atoms numbered as in the SMILES, hydrogens last, machine-learned potential, ±0.4 kJ/mol)

COC(=O)[C@@H]1C(=O)NC(=O)[C@@H]1C

| conformer | shape | relative energy (kJ/mol) |
| --- | --- | --- |
| 1 | C1-O2-C3-O4 0°; O2-C3-C5-C6 40° | 0.00 |
| 2 | C1-O2-C3-O4 0°; O2-C3-C5-C6 -140° | 0.33 |

CS(=O)(=O)C/C=C/C(=O)CC1CC1

| conformer | shape | relative energy (kJ/mol) |
| --- | --- | --- |
| 1 | C1-S2-C5-C6 -67°; S2-C5-C6-C7 117°; C6-C7-C8-O9 180°; C7-C8-C10-C11 176°; C8-C10-C11-C12 -87° | 0.00 |
| 2 | C1-S2-C5-C6 -67°; S2-C5-C6-C7 118°; C6-C7-C8-O9 178°; C7-C8-C10-C11 -175°; C8-C10-C11-C12 158° | 0.15 |
| 3 | C1-S2-C5-C6 67°; S2-C5-C6-C7 -119°; C6-C7-C8-O9 -177°; C7-C8-C10-C11 77°; C8-C10-C11-C12 75° | 0.34 |
| 4 | C1-S2-C5-C6 -67°; S2-C5-C6-C7 119°; C6-C7-C8-O9 177°; C7-C8-C10-C11 -95°; C8-C10-C11-C12 159° | 2.07 |
| 5 | C1-S2-C5-C6 -61°; S2-C5-C6-C7 123°; C6-C7-C8-O9 6°; C7-C8-C10-C11 176°; C8-C10-C11-C12 -86° | 3.68 |

CS(=O)(=O)C/C=C\C(=O)CC1CC1

| conformer | shape | relative energy (kJ/mol) |
| --- | --- | --- |
| 1 | C1-S2-C5-C6 70°; S2-C5-C6-C7 -108°; C6-C7-C8-O9 20°; C7-C8-C10-C11 175°; C8-C10-C11-C12 -87° | 0.00 |
| 2 | C1-S2-C5-C6 -69°; S2-C5-C6-C7 104°; C6-C7-C8-O9 -9°; C7-C8-C10-C11 74°; C8-C10-C11-C12 144° | 0.77 |
| 3 | C1-S2-C5-C6 69°; S2-C5-C6-C7 -107°; C6-C7-C8-O9 18°; C7-C8-C10-C11 -73°; C8-C10-C11-C12 -145° | 0.89 |
| 4 | C1-S2-C5-C6 -68°; S2-C5-C6-C7 107°; C6-C7-C8-O9 -20°; C7-C8-C10-C11 82°; C8-C10-C11-C12 -160° | 1.30 |
| 5 | C1-S2-C5-C6 -69°; S2-C5-C6-C7 107°; C6-C7-C8-O9 -16°; C7-C8-C10-C11 -57°; C8-C10-C11-C12 94° | 1.77 |

O=C(C[C@@H]1CC[C@@H]2CCC[C@@H]21)[C@@H]1CNCOC1

| conformer | shape | relative energy (kJ/mol) |
| --- | --- | --- |
| 1 | O1-C2-C3-C4 17°; C2-C3-C4-C5 -177°; O1-C2-C12-C13 32°; C2 on C12 equatorial | 0.00 |
| 2 | O1-C2-C3-C4 118°; C2-C3-C4-C5 -62°; O1-C2-C12-C13 32°; C2 on C12 axial; hydrogen bond N14-H···O1 2.27 Å | 0.47 |
| 3 | O1-C2-C3-C4 -14°; C2-C3-C4-C5 -70°; O1-C2-C12-C13 92°; C2 on C12 equatorial | 0.79 |
| 4 | O1-C2-C3-C4 -56°; C2-C3-C4-C5 55°; O1-C2-C12-C13 9°; C2 on C12 axial | 2.38 |
| 5 | O1-C2-C3-C4 -13°; C2-C3-C4-C5 -72°; O1-C2-C12-C13 -91°; C2 on C12 axial | 5.51 |

O=C(C[C@@H]1CC[C@@H]2CCC[C@H]21)[C@@H]1CNCOC1

| conformer | shape | relative energy (kJ/mol) |
| --- | --- | --- |
| 1 | O1-C2-C3-C4 0°; C2-C3-C4-C5 -167°; O1-C2-C12-C13 -6°; C2 on C12 axial | 0.00 |
| 2 | O1-C2-C3-C4 -13°; C2-C3-C4-C5 -65°; O1-C2-C12-C13 89°; C2 on C12 equatorial | 1.50 |
| 3 | O1-C2-C3-C4 22°; C2-C3-C4-C5 -172°; O1-C2-C12-C13 30°; C2 on C12 equatorial | 1.87 |
| 4 | O1-C2-C3-C4 66°; C2-C3-C4-C5 -177°; O1-C2-C12-C13 104°; C2 on C12 equatorial | 2.22 |
| 5 | O1-C2-C3-C4 30°; C2-C3-C4-C5 -174°; O1-C2-C12-C13 112°; C2 on C12 equatorial | 3.51 |

O=C(C[C@@H]1CC[C@@H]2CCC[C@H]21)[C@H]1CNCOC1

| conformer | shape | relative energy (kJ/mol) |
| --- | --- | --- |
| 1 | O1-C2-C3-C4 7°; C2-C3-C4-C5 -69°; O1-C2-C12-C13 10°; C2 on C12 axial | 0.00 |
| 2 | O1-C2-C3-C4 97°; C2-C3-C4-C5 -60°; O1-C2-C12-C13 -10°; C2 on C12 axial | 3.17 |
| 3 | O1-C2-C3-C4 109°; C2-C3-C4-C5 -64°; O1-C2-C12-C13 -61°; C2 on C12 equatorial | 4.56 |
| 4 | O1-C2-C3-C4 -14°; C2-C3-C4-C5 -65°; O1-C2-C12-C13 -113°; C2 on C12 equatorial | 4.69 |
| 5 | O1-C2-C3-C4 -9°; C2-C3-C4-C5 62°; O1-C2-C12-C13 -36°; C2 on C12 equatorial | 8.28 |